Effects of one substituent (calculated, isolated molecules)

Length of the C:C bond

substituent	molecule	length of the C:C bond (Å)
amino	Nc1nc(CO)co1	1.344
acetamido	CC(=O)Nc1nc(CO)co1	1.344
hydroxymethyl	OCc1coc(CO)n1	1.347
acetyl	CC(=O)c1nc(CO)co1	1.354
cyano	N#Cc1nc(CO)co1	1.353
chloro	OCc1coc(Cl)n1	1.348
phenyl	OCc1coc(-c2ccccc2)n1	1.349
methylsulfonyl	CS(=O)(=O)c1nc(CO)co1	1.350
methyl	Cc1nc(CO)co1	1.347
methoxy	COc1nc(CO)co1	1.345
methylthio	CSc1nc(CO)co1	1.346
aminomethyl	NCc1nc(CO)co1	1.347
acetoxy	CC(=O)Oc1nc(CO)co1	1.348
carboxy	O=C(O)c1nc(CO)co1	1.354
ethyl	CCc1nc(CO)co1	1.347
nitro	O=[N+]([O-])c1nc(CO)co1	1.354
mercapto	OCc1coc(S)n1	1.346
benzyl	OCc1coc(Cc2ccccc2)n1	1.348
dimethylamino	CN(C)c1nc(CO)co1	1.344
tert-butyl	CC(C)(C)c1nc(CO)co1	1.347

Length of the C=O bond

substituent	molecule	length of the C=O bond (Å)
formyl	CC(=O)NCC(=O)CC=O	1.208
vinyl	C=CCC(=O)CNC(C)=O	1.211
cyclopropyl	CC(=O)NCC(=O)CC1CC1	1.212
H	CC(=O)CNC(C)=O	1.212
dimethoxyphosphoryl	COP(=O)(CC(=O)CNC(C)=O)OC	1.210
tert-butyl	CC(=O)NCC(=O)CC(C)(C)C	1.214
hydroxy	CC(=O)NCC(=O)CO	1.213
acetoxy	CC(=O)NCC(=O)COC(C)=O	1.207
benzyl	CC(=O)NCC(=O)CCc1ccccc1	1.212
carbamoyl	CC(=O)NCC(=O)CC(N)=O	1.208
nitro	CC(=O)NCC(=O)C[N+](=O)[O-]	1.204
aminomethyl	CC(=O)NCC(=O)CCN	1.214
dimethylamino	CC(=O)NCC(=O)CN(C)C	1.212
bromo	CC(=O)NCC(=O)CBr	1.207
methoxycarbonyl	COC(=O)CC(=O)CNC(C)=O	1.207
phenyl	CC(=O)NCC(=O)Cc1ccccc1	1.212
acetamido	CC(=O)NCC(=O)CNC(C)=O	1.213
methylsulfonyl	CC(=O)NCC(=O)CS(C)(=O)=O	1.209
methoxy	COCC(=O)CNC(C)=O	1.211
mercapto	CC(=O)NCC(=O)CS	1.212

Length of the N:O bond

substituent	molecule	length of the N:O bond (Å)
methylthio	CSc1cc(C=O)no1	1.387
formyl	O=Cc1cc(C=O)on1	1.372
fluoro	O=Cc1cc(F)on1	1.391
4-methylphenyl	Cc1ccc(-c2cc(C=O)no2)cc1	1.379
trifluoromethyl	O=Cc1cc(C(F)(F)F)on1	1.378
carboxy	O=Cc1cc(C(=O)O)on1	1.372
acetamido	CC(=O)Nc1cc(C=O)no1	1.391
cyano	N#Cc1cc(C=O)no1	1.373
acetoxy	CC(=O)Oc1cc(C=O)no1	1.386
chloro	O=Cc1cc(Cl)on1	1.384
H	O=Cc1ccon1	1.377
acetyl	CC(=O)c1cc(C=O)no1	1.374
hydroxymethyl	O=Cc1cc(CO)on1	1.379
methyl	Cc1cc(C=O)no1	1.380